## Calculated conformers of C1CNCC[C@]23CCC[C@H]2N(CCC[C@@H]2CCOC2)CO[C@@H]3C1 (isolated molecules, atoms numbered as in the SMILES, hydrogens last, ±0.004 eV)

{"conformer": "1", "shape": "C10-N11-C12-C13 -169°; N11-C12-C13-C14 52°; C12-C13-C14-C15 63°; C13-C14-C15-C16 -90°; C5 on C6 axial; C7 on C6 equatorial; C9 on C10 axial; C12 on N11 equatorial; C23 on C22 equatorial", "delta_e_ev": 0.000}
{"conformer": "2", "shape": "C10-N11-C12-C13 -59°; N11-C12-C13-C14 -56°; C12-C13-C14-C15 174°; C13-C14-C15-C16 -68°; C5 on C6 axial; C7 on C6 equatorial; C9 on C10 axial; C12 on N11 equatorial; C23 on C22 equatorial", "delta_e_ev": 0.094}
{"conformer": "3", "shape": "C10-N11-C12-C13 76°; N11-C12-C13-C14 -178°; C12-C13-C14-C15 -178°; C13-C14-C15-C16 -65°; C5 on C6 axial; C7 on C6 equatorial; C9 on C10 axial; C12 on N11 axial; C23 on C22 equatorial", "delta_e_ev": 0.133}
{"conformer": "4", "shape": "C10-N11-C12-C13 75°; N11-C12-C13-C14 -179°; C12-C13-C14-C15 -180°; C13-C14-C15-C16 53°; C5 on C6 axial; C7 on C6 equatorial; C9 on C10 axial; C12 on N11 axial; C23 on C22 equatorial", "delta_e_ev": 0.172}
{"conformer": "5", "shape": "C10-N11-C12-C13 -64°; N11-C12-C13-C14 -173°; C12-C13-C14-C15 -78°; C13-C14-C15-C16 -172°; C5 on C6 axial; C7 on C6 equatorial; C9 on C10 axial; C12 on N11 equatorial; C23 on C22 equatorial", "delta_e_ev": 0.218}